# Computed conformers (gas phase, atoms numbered as in the SMILES, hydrogens last, from a machine-learned potential, ±0.1 kcal/mol)

## C[C@@H](CC(=O)NC(F)(F)F)C1CCCCCC1

conformer,shape,energy above the lowest (kcal/mol)
1,C1-C2-C3-C4 -169°; C2-C3-C4-O5 35°; C3-C4-N6-C7 1°; C4-N6-C7-F8 65°; C1-C2-C11-C12 -51°,0.00
2,C1-C2-C3-C4 -62°; C2-C3-C4-O5 90°; C3-C4-N6-C7 -21°; C4-N6-C7-F8 66°; C1-C2-C11-C12 -72°,0.82
3,C1-C2-C3-C4 -68°; C2-C3-C4-O5 -26°; C3-C4-N6-C7 178°; C4-N6-C7-F8 -179°; C1-C2-C11-C12 174°,0.82
4,C1-C2-C3-C4 -72°; C2-C3-C4-O5 -13°; C3-C4-N6-C7 -7°; C4-N6-C7-F8 177°; C1-C2-C11-C12 60°,0.99
5,C1-C2-C3-C4 -70°; C2-C3-C4-O5 90°; C3-C4-N6-C7 -20°; C4-N6-C7-F8 64°; C1-C2-C11-C12 -54°,1.00

## C#C[C@@H](N)[C@@]1(Cl)CS[C@@](OCC)(OC(F)(F)F)C[C@H]1N(C)C

conformer,shape,energy above the lowest (kcal/mol)
1,C2-C3-N4-H25 154°; C2-C3-C5-Cl6 -78°; S8-C9-O10-C11 56°; C9-O10-C11-C12 174°; S8-C9-O13-C14 164°; C3 on C5 axial; Cl6 on C5 equatorial; O10 on C9 axial; O13 on C9 equatorial; N20 on C19 equatorial; hydrogen bond N4-H···N20 2.17 Å,0.00
2,C2-C3-N4-H25 79°; C2-C3-C5-Cl6 -63°; S8-C9-O10-C11 56°; C9-O10-C11-C12 172°; S8-C9-O13-C14 166°; C3 on C5 axial; Cl6 on C5 equatorial; O10 on C9 axial; O13 on C9 equatorial; N20 on C19 equatorial,0.98
3,C2-C3-N4-H25 -48°; C2-C3-C5-Cl6 -176°; S8-C9-O10-C11 45°; C9-O10-C11-C12 166°; S8-C9-O13-C14 -167°,2.64
4,C2-C3-N4-H25 47°; C2-C3-C5-Cl6 45°; S8-C9-O10-C11 44°; C9-O10-C11-C12 165°; S8-C9-O13-C14 -167°,4.87
5,C2-C3-N4-H25 64°; C2-C3-C5-Cl6 -67°; S8-C9-O10-C11 49°; C9-O10-C11-C12 171°; S8-C9-O13-C14 166°; hydrogen bond N4-H···N20 2.25 Å,5.36

## C#C[C@@H](N)[C@@]1(Cl)CS[C@](OCC)(OC(F)(F)F)C[C@@H]1N(C)C

conformer,shape,energy above the lowest (kcal/mol)
1,C2-C3-N4-H25 176°; C2-C3-C5-Cl6 178°; S8-C9-O10-C11 -62°; C9-O10-C11-C12 165°; S8-C9-O13-C14 -89°; C3 on C5 equatorial; Cl6 on C5 axial; O10 on C9 axial; O13 on C9 equatorial; N20 on C19 equatorial,0.00
2,C2-C3-N4-H25 57°; C2-C3-C5-Cl6 -74°; S8-C9-O10-C11 -63°; C9-O10-C11-C12 164°; S8-C9-O13-C14 -163°; C3 on C5 equatorial; Cl6 on C5 axial; O10 on C9 axial; O13 on C9 equatorial; N20 on C19 equatorial; hydrogen bond N4-H···N20 2.11 Å,0.09
3,C2-C3-N4-H25 56°; C2-C3-C5-Cl6 179°; S8-C9-O10-C11 -62°; C9-O10-C11-C12 167°; S8-C9-O13-C14 -42°; C3 on C5 equatorial; Cl6 on C5 axial; O10 on C9 axial; O13 on C9 equatorial; N20 on C19 equatorial,0.35
4,C2-C3-N4-H25 174°; C2-C3-C5-Cl6 -74°; S8-C9-O10-C11 -63°; C9-O10-C11-C12 166°; S8-C9-O13-C14 -41°; C3 on C5 equatorial; Cl6 on C5 axial; O10 on C9 axial; O13 on C9 equatorial; N20 on C19 equatorial; hydrogen bond N4-H···N20 2.11 Å,1.72
5,C2-C3-N4-H25 -70°; C2-C3-C5-Cl6 45°; S8-C9-O10-C11 -31°; C9-O10-C11-C12 -168°; S8-C9-O13-C14 77°; C3 on C5 equatorial; Cl6 on C5 axial; O10 on C9 axial; O13 on C9 equatorial; N20 on C19 equatorial,3.45

## C#C[C@@H](N)[C@@]1(Cl)CS[C@](OCC)(OC(F)(F)F)C[C@H]1N(C)C

conformer,shape,energy above the lowest (kcal/mol)
1,C2-C3-N4-H25 151°; C2-C3-C5-Cl6 -77°; S8-C9-O10-C11 69°; C9-O10-C11-C12 -162°; S8-C9-O13-C14 49°; C3 on C5 axial; Cl6 on C5 equatorial; O10 on C9 equatorial; O13 on C9 axial; N20 on C19 equatorial; hydrogen bond N4-H···N20 2.17 Å,0.00
2,C2-C3-N4-H25 -44°; C2-C3-C5-Cl6 176°; S8-C9-O10-C11 69°; C9-O10-C11-C12 -162°; S8-C9-O13-C14 82°; C3 on C5 axial; Cl6 on C5 equatorial; O10 on C9 equatorial; O13 on C9 axial; N20 on C19 equatorial,0.50
3,C2-C3-N4-H25 77°; C2-C3-C5-Cl6 -64°; S8-C9-O10-C11 164°; C9-O10-C11-C12 71°; S8-C9-O13-C14 48°; C3 on C5 axial; Cl6 on C5 equatorial; O10 on C9 equatorial; O13 on C9 axial; N20 on C19 equatorial,0.54
4,C2-C3-N4-H25 -43°; C2-C3-C5-Cl6 176°; S8-C9-O10-C11 162°; C9-O10-C11-C12 69°; S8-C9-O13-C14 50°; C3 on C5 axial; Cl6 on C5 equatorial; O10 on C9 equatorial; O13 on C9 axial; N20 on C19 equatorial,0.89
5,C2-C3-N4-H25 50°; C2-C3-C5-Cl6 -68°; S8-C9-O10-C11 -45°; C9-O10-C11-C12 -79°; S8-C9-O13-C14 -165°; C3 on C5 equatorial; Cl6 on C5 axial; O10 on C9 axial; O13 on C9 equatorial; N20 on C19 axial,1.77

## C#C[C@@H](N)[C@]1(Cl)CS[C@@](OCC)(OC(F)(F)F)C[C@@H]1N(C)C

conformer,shape,energy above the lowest (kcal/mol)
1,C2-C3-N4-H25 -34°; C2-C3-C5-Cl6 64°; S8-C9-O10-C11 59°; C9-O10-C11-C12 -173°; S8-C9-O13-C14 168°,0.00
2,C2-C3-N4-H25 60°; C2-C3-C5-Cl6 -54°; S8-C9-O10-C11 59°; C9-O10-C11-C12 -177°; S8-C9-O13-C14 169°,3.24
3,C2-C3-N4-H25 55°; C2-C3-C5-Cl6 -59°; S8-C9-O10-C11 57°; C9-O10-C11-C12 -179°; S8-C9-O13-C14 168°; C3 on C5 equatorial; Cl6 on C5 axial; O10 on C9 axial; O13 on C9 equatorial; N20 on C19 axial,3.40
4,C2-C3-N4-H25 -77°; C2-C3-C5-Cl6 57°; S8-C9-O10-C11 60°; C9-O10-C11-C12 114°; S8-C9-O13-C14 78°,3.72
5,C2-C3-N4-H25 91°; C2-C3-C5-Cl6 177°; S8-C9-O10-C11 -179°; C9-O10-C11-C12 -172°; S8-C9-O13-C14 -45°; hydrogen bond N4-H···N20 2.15 Å,4.20

## COC[P@@H]C1CC1

conformer,shape,energy above the lowest (kcal/mol)
1,C1-O2-C3-P4 179°; O2-C3-P4-C5 -52°; C3-P4-C5-C6 -96°,0.00
2,C1-O2-C3-P4 -77°; O2-C3-P4-C5 -43°; C3-P4-C5-C6 -95°,0.67
3,C1-O2-C3-P4 -180°; O2-C3-P4-C5 81°; C3-P4-C5-C6 -95°,1.55
4,C1-O2-C3-P4 -177°; O2-C3-P4-C5 -173°; C3-P4-C5-C6 -94°,1.97

18
COC[P@@H]C1CC1 conformer 1, 0.00 kcal/mol
C 1.4262 0.2818 2.6497
O 0.5145 0.5769 1.6144
C 1.1826 0.8472 0.4012
P 0.0085 1.2000 -0.9703
C -1.0702 -0.2484 -0.8370
C -0.7638 -1.4160 -1.7460
C -1.9695 -0.5686 -2.0054
H 2.1116 1.1173 2.8211
H 2.0139 -0.6108 2.4151
H 0.8461 0.1034 3.5505
H 1.7985 -0.0109 0.1012
H 1.8528 1.7085 0.5127
H -0.7818 2.1220 -0.2483
H -1.4466 -0.4919 0.1459
H 0.0712 -1.3168 -2.4243
H -0.9130 -2.4059 -1.3435
H -1.9413 0.0951 -2.8570
H -2.9400 -0.9830 -1.7799

18
COC[P@@H]C1CC1 conformer 2, 0.67 kcal/mol
C -1.9138 -0.0156 -1.9404
O -1.8841 0.2111 -0.5497
C -1.0836 1.3163 -0.1843
P 0.7582 1.0834 -0.1957
C 0.8643 -0.5462 0.5864
C 1.1126 -0.5790 2.0761
C 2.1994 -0.9886 1.1329
H -0.9338 -0.3032 -2.3285
H -2.6160 -0.8257 -2.1135
H -2.2537 0.8771 -2.4746
H -1.3196 2.1882 -0.8066
H -1.3550 1.5600 0.8427
H 0.8963 0.6815 -1.5436
H 0.2191 -1.3229 0.2008
H 1.2244 0.3667 2.5865
H 0.6094 -1.3479 2.6412
H 3.0373 -0.3174 1.0138
H 2.4387 -2.0379 1.0563

18
COC[P@@H]C1CC1 conformer 3, 1.55 kcal/mol
C 2.8802 -0.8321 -0.3119
O 1.4987 -0.9684 -0.0688
C 0.7372 -0.5861 -1.1932
P -1.0474 -0.8020 -0.7624
C -1.3487 0.7300 0.1587
C -1.2161 0.6585 1.6612
C -2.5711 0.7920 1.0450
H 3.1364 0.2032 -0.5573
H 3.1995 -1.4767 -1.1367
H 3.4000 -1.1254 0.5957
H 0.9681 -1.2237 -2.0565
H 0.9604 0.4518 -1.4703
H -1.5170 -0.3755 -2.0278
H -1.0471 1.6621 -0.3017
H -0.9450 -0.2966 2.0862
H -0.7940 1.5175 2.1592
H -3.2192 -0.0719 1.0613
H -3.0749 1.7434 1.1193

18
COC[P@@H]C1CC1 conformer 4, 1.97 kcal/mol
C 2.8621 1.8955 0.5238
O 1.9803 1.3724 -0.4435
C 0.8956 0.6998 0.1540
P -0.1444 -0.0122 -1.2015
C -1.5320 -0.5960 -0.1864
C -1.4932 -2.0342 0.2781
C -2.4556 -1.6265 -0.7908
H 3.2936 1.0963 1.1341
H 2.3491 2.6022 1.1832
H 3.6566 2.4116 -0.0073
H 0.3191 1.3829 0.7892
H 1.2459 -0.1282 0.7840
H -0.7109 1.2132 -1.6208
H -1.9925 0.1064 0.4962
H -0.6414 -2.6306 -0.0158
H -1.8837 -2.2452 1.2617
H -2.2463 -1.9467 -1.8008
H -3.5022 -1.5606 -0.5374